Computed bond strengths (gas phase, 298.15 K, machine-learned potential, ±3 kJ/mol):

**C=CON=Cc1c(S(N)(=O)=O)cc(C(=O)F)c(CN)c1C**

{"bond": "N-O", "radicals_formed": "C=C[O] + Cc1c(C=[N])c(S(N)(=O)=O)cc(C(=O)F)c1CN", "bond_dissociation_enthalpy_kj_per_mol": 133.7}
{"bond": "C-N", "radicals_formed": "[CH2]c1c(C(=O)F)cc(S(N)(=O)=O)c(C=NOC=C)c1C + amino radical ([NH2])", "bond_dissociation_enthalpy_kj_per_mol": 303.1}
{"bond": "N-S", "radicals_formed": "C=CON=Cc1c([S](=O)=O)cc(C(=O)F)c(CN)c1C + amino radical ([NH2])", "bond_dissociation_enthalpy_kj_per_mol": 328.8}
{"bond": "C-H", "radicals_formed": "C=CON=Cc1c(S(N)(=O)=O)cc(C(=O)F)c([CH]N)c1C + hydrogen atom ([H])", "bond_dissociation_enthalpy_kj_per_mol": 329.2}
{"bond": "C-O", "radicals_formed": "vinyl radical ([CH]=C) + Cc1c(C=N[O])c(S(N)(=O)=O)cc(C(=O)F)c1CN", "bond_dissociation_enthalpy_kj_per_mol": 331.2}
{"bond": "C-S", "radicals_formed": "C=CON=Cc1[c]cc(C(=O)F)c(CN)c1C + N[S](=O)=O", "bond_dissociation_enthalpy_kj_per_mol": 347.7}
{"bond": "C-H", "radicals_formed": "[CH2]c1c(C=NOC=C)c(S(N)(=O)=O)cc(C(=O)F)c1CN + hydrogen atom ([H])", "bond_dissociation_enthalpy_kj_per_mol": 379.2}
{"bond": "C-C", "radicals_formed": "C=CON=Cc1c(C)[c]c(C(=O)F)cc1S(N)(=O)=O + [CH2]N", "bond_dissociation_enthalpy_kj_per_mol": 397.8}
{"bond": "N-H", "radicals_formed": "C=CON=Cc1c(S(N)(=O)=O)cc(C(=O)F)c(C[NH])c1C + hydrogen atom ([H])", "bond_dissociation_enthalpy_kj_per_mol": 421.0}
{"bond": "C-H", "radicals_formed": "C=CON=[C]c1c(S(N)(=O)=O)cc(C(=O)F)c(CN)c1C + hydrogen atom ([H])", "bond_dissociation_enthalpy_kj_per_mol": 421.2}
{"bond": "C-C", "radicals_formed": "C=CON=Cc1[c]c(CN)c(C(=O)F)cc1S(N)(=O)=O + methyl radical ([CH3])", "bond_dissociation_enthalpy_kj_per_mol": 428.5}
{"bond": "C-C", "radicals_formed": "C=CON=Cc1c(S(N)(=O)=O)c[c]c(CN)c1C + O=[C]F", "bond_dissociation_enthalpy_kj_per_mol": 446.3}
{"bond": "N-H", "radicals_formed": "C=CON=Cc1c(S([NH])(=O)=O)cc(C(=O)F)c(CN)c1C + hydrogen atom ([H])", "bond_dissociation_enthalpy_kj_per_mol": 455.0}
{"bond": "C-C", "radicals_formed": "[CH]=NOC=C + Cc1[c]c(S(N)(=O)=O)cc(C(=O)F)c1CN", "bond_dissociation_enthalpy_kj_per_mol": 461.2}
{"bond": "C-H", "radicals_formed": "C=[C]ON=Cc1c(S(N)(=O)=O)cc(C(=O)F)c(CN)c1C + hydrogen atom ([H])", "bond_dissociation_enthalpy_kj_per_mol": 466.6}
{"bond": "C-H", "radicals_formed": "[CH]=CON=Cc1c(S(N)(=O)=O)cc(C(=O)F)c(CN)c1C + hydrogen atom ([H])", "bond_dissociation_enthalpy_kj_per_mol": 478.1}
{"bond": "C-H", "radicals_formed": "C=CON=Cc1c(S(N)(=O)=O)[c]c(C(=O)F)c(CN)c1C + hydrogen atom ([H])", "bond_dissociation_enthalpy_kj_per_mol": 485.6}
{"bond": "C-F", "radicals_formed": "C=CON=Cc1c(S(N)(=O)=O)cc([C]=O)c(CN)c1C + fluorine atom ([F])", "bond_dissociation_enthalpy_kj_per_mol": 503.0}

**C=CONC1CN(C)CCCC1OC(F)(F)F**

{"bond": "N-O", "radicals_formed": "C=C[O] + CN1CCCC(OC(F)(F)F)C([NH])C1", "bond_dissociation_enthalpy_kj_per_mol": 147.3}
{"bond": "C-N", "radicals_formed": "C=CO[NH] + CN1C[CH]C(OC(F)(F)F)CCC1", "bond_dissociation_enthalpy_kj_per_mol": 293.3}
{"bond": "C-O", "radicals_formed": "vinyl radical ([CH]=C) + CN1CCCC(OC(F)(F)F)C(N[O])C1", "bond_dissociation_enthalpy_kj_per_mol": 299.5}
{"bond": "C-N", "radicals_formed": "C=CONC1C[N]CCCC1OC(F)(F)F + methyl radical ([CH3])", "bond_dissociation_enthalpy_kj_per_mol": 333.3}
{"bond": "N-H", "radicals_formed": "C=CO[N]C1CN(C)CCCC1OC(F)(F)F + hydrogen atom ([H])", "bond_dissociation_enthalpy_kj_per_mol": 355.3}
{"bond": "C-H", "radicals_formed": "C=CONC1[CH]N(C)CCCC1OC(F)(F)F + hydrogen atom ([H])", "bond_dissociation_enthalpy_kj_per_mol": 376.5}
{"bond": "C-H", "radicals_formed": "C=CONC1CN(C)[CH]CCC1OC(F)(F)F + hydrogen atom ([H])", "bond_dissociation_enthalpy_kj_per_mol": 377.7}
{"bond": "C-H", "radicals_formed": "[CH2]N1CCCC(OC(F)(F)F)C(NOC=C)C1 + hydrogen atom ([H])", "bond_dissociation_enthalpy_kj_per_mol": 388.5}
{"bond": "C-H", "radicals_formed": "C=CON[C]1CN(C)CCCC1OC(F)(F)F + hydrogen atom ([H])", "bond_dissociation_enthalpy_kj_per_mol": 389.1}
{"bond": "C-H", "radicals_formed": "C=CONC1CN(C)C[CH]CC1OC(F)(F)F + hydrogen atom ([H])", "bond_dissociation_enthalpy_kj_per_mol": 405.4}
{"bond": "C-H", "radicals_formed": "C=CONC1CN(C)CC[CH]C1OC(F)(F)F + hydrogen atom ([H])", "bond_dissociation_enthalpy_kj_per_mol": 408.7}
{"bond": "C-H", "radicals_formed": "C=CONC1CN(C)CCC[C]1OC(F)(F)F + hydrogen atom ([H])", "bond_dissociation_enthalpy_kj_per_mol": 411.2}
{"bond": "C-O", "radicals_formed": "C=CONC1[CH]CCCN(C)C1 + [O]C(F)(F)F", "bond_dissociation_enthalpy_kj_per_mol": 413.9}
{"bond": "C-O", "radicals_formed": "C=CONC1CN(C)CCCC1[O] + F[C](F)F", "bond_dissociation_enthalpy_kj_per_mol": 437.5}
{"bond": "C-H", "radicals_formed": "C=[C]ONC1CN(C)CCCC1OC(F)(F)F + hydrogen atom ([H])", "bond_dissociation_enthalpy_kj_per_mol": 458.8}
{"bond": "C-H", "radicals_formed": "[CH]=CONC1CN(C)CCCC1OC(F)(F)F + hydrogen atom ([H])", "bond_dissociation_enthalpy_kj_per_mol": 478.2}
{"bond": "C-F", "radicals_formed": "C=CONC1CN(C)CCCC1O[C](F)F + fluorine atom ([F])", "bond_dissociation_enthalpy_kj_per_mol": 534.9}

**C=COc1c(CC(=O)c2ncno2)c(C(F)(F)Cl)nc2nnsc12**

{"bond": "C-C", "radicals_formed": "[CH2]c1c(C(F)(F)Cl)nc2nnsc2c1OC=C + O=[C]c1ncno1", "bond_dissociation_enthalpy_kj_per_mol": 324.4}
{"bond": "C-Cl", "radicals_formed": "C=COc1c(CC(=O)c2ncno2)c([C](F)F)nc2nnsc12 + chlorine atom ([Cl])", "bond_dissociation_enthalpy_kj_per_mol": 327.1}
{"bond": "C-O", "radicals_formed": "C=C[O] + O=C(Cc1[c]c2snnc2nc1C(F)(F)Cl)c1ncno1", "bond_dissociation_enthalpy_kj_per_mol": 339.8}
{"bond": "C-O", "radicals_formed": "vinyl radical ([CH]=C) + [O]c1c(CC(=O)c2ncno2)c(C(F)(F)Cl)nc2nnsc12", "bond_dissociation_enthalpy_kj_per_mol": 342.4}
{"bond": "C-H", "radicals_formed": "C=COc1c([CH]C(=O)c2ncno2)c(C(F)(F)Cl)nc2nnsc12 + hydrogen atom ([H])", "bond_dissociation_enthalpy_kj_per_mol": 376.0}
{"bond": "C-C", "radicals_formed": "C=COc1c(CC(=O)c2ncno2)[c]nc2nnsc12 + F[C](F)Cl", "bond_dissociation_enthalpy_kj_per_mol": 408.5}
{"bond": "C-C", "radicals_formed": "C=COc1[c]c(C(F)(F)Cl)nc2nnsc12 + [CH2]C(=O)c1ncno1", "bond_dissociation_enthalpy_kj_per_mol": 417.8}
{"bond": "C-C", "radicals_formed": "C=COc1c(C[C]=O)c(C(F)(F)Cl)nc2nnsc12 + [c]1ncno1", "bond_dissociation_enthalpy_kj_per_mol": 426.2}
{"bond": "C-F", "radicals_formed": "C=COc1c(CC(=O)c2ncno2)c([C](F)Cl)nc2nnsc12 + fluorine atom ([F])", "bond_dissociation_enthalpy_kj_per_mol": 452.2}
{"bond": "C-H", "radicals_formed": "C=[C]Oc1c(CC(=O)c2ncno2)c(C(F)(F)Cl)nc2nnsc12 + hydrogen atom ([H])", "bond_dissociation_enthalpy_kj_per_mol": 457.7}
{"bond": "C-H", "radicals_formed": "[CH]=COc1c(CC(=O)c2ncno2)c(C(F)(F)Cl)nc2nnsc12 + hydrogen atom ([H])", "bond_dissociation_enthalpy_kj_per_mol": 479.5}
{"bond": "C-H", "radicals_formed": "C=COc1c(CC(=O)c2n[c]no2)c(C(F)(F)Cl)nc2nnsc12 + hydrogen atom ([H])", "bond_dissociation_enthalpy_kj_per_mol": 501.1}

**C=COc1ccc(SC#N)c(CNC)c1**

{"bond": "C-N", "radicals_formed": "[CH2]c1cc(OC=C)ccc1SC#N + C[NH]", "bond_dissociation_enthalpy_kj_per_mol": 302.4}
{"bond": "C-O", "radicals_formed": "vinyl radical ([CH]=C) + CNCc1cc([O])ccc1SC#N", "bond_dissociation_enthalpy_kj_per_mol": 325.0}
{"bond": "C-O", "radicals_formed": "C=C[O] + CNCc1c[c]ccc1SC#N", "bond_dissociation_enthalpy_kj_per_mol": 330.2}
{"bond": "C-H", "radicals_formed": "C=COc1ccc(SC#N)c([CH]NC)c1 + hydrogen atom ([H])", "bond_dissociation_enthalpy_kj_per_mol": 341.9}
{"bond": "C-N", "radicals_formed": "C=COc1ccc(SC#N)c(C[NH])c1 + methyl radical ([CH3])", "bond_dissociation_enthalpy_kj_per_mol": 343.9}
{"bond": "C-S", "radicals_formed": "C=COc1cc[c]c(CNC)c1 + N#C[S]", "bond_dissociation_enthalpy_kj_per_mol": 355.1}
{"bond": "C-S", "radicals_formed": "C=COc1ccc([S])c(CNC)c1 + [C]#N", "bond_dissociation_enthalpy_kj_per_mol": 388.0}
{"bond": "C-H", "radicals_formed": "[CH2]NCc1cc(OC=C)ccc1SC#N + hydrogen atom ([H])", "bond_dissociation_enthalpy_kj_per_mol": 391.4}
{"bond": "N-H", "radicals_formed": "C=COc1ccc(SC#N)c(C[N]C)c1 + hydrogen atom ([H])", "bond_dissociation_enthalpy_kj_per_mol": 395.7}
{"bond": "C-C", "radicals_formed": "C=COc1c[c]c(SC#N)cc1 + [CH2]NC", "bond_dissociation_enthalpy_kj_per_mol": 412.5}
{"bond": "C-H", "radicals_formed": "C=[C]Oc1ccc(SC#N)c(CNC)c1 + hydrogen atom ([H])", "bond_dissociation_enthalpy_kj_per_mol": 460.7}
{"bond": "C-H", "radicals_formed": "[CH]=COc1ccc(SC#N)c(CNC)c1 + hydrogen atom ([H])", "bond_dissociation_enthalpy_kj_per_mol": 476.1}
{"bond": "C-H", "radicals_formed": "C=COc1c[c]c(SC#N)c(CNC)c1 + hydrogen atom ([H])", "bond_dissociation_enthalpy_kj_per_mol": 476.9}
{"bond": "C-H", "radicals_formed": "C=COc1[c]c(CNC)c(SC#N)cc1 + hydrogen atom ([H])", "bond_dissociation_enthalpy_kj_per_mol": 478.0}
{"bond": "C-H", "radicals_formed": "C=COc1[c]cc(SC#N)c(CNC)c1 + hydrogen atom ([H])", "bond_dissociation_enthalpy_kj_per_mol": 478.5}